Reaction thermochemistry (calculated, gas phase, 298.15 K, ±0.02 eV)

| reaction | ΔH (eV) |
| --- | --- |
| CC(F)Br + CC1CCC1 = FC(Br)CC1CCC1 + C | -0.131 |
| FC(Cl)(Br)CC1CCC1 + Cl = FC(Br)CC1CCC1 + ClCl | 1.174 |
| FC=CC1CCC1 + Br = FC(Br)CC1CCC1 | -0.746 |
| CCC1CCC1 + FCBr = FC(Br)CC1CCC1 + C | -0.386 |
| FC(Br)CC1CCC1Cl + Cl = FC(Br)CC1CCC1 + ClCl | 1.400 |
| FC(Cl)CC1CCC1 + Br = FC(Br)CC1CCC1 + Cl | -0.032 |
| NC(F)CC1CCC1 + Br = FC(Br)CC1CCC1 + N | 0.204 |
| CCCCCC(F)Br = FC(Br)CC1CCC1 + [H][H] | 1.453 |